Electron affinities of radicals, computed (isolated molecules, 298.15 K, from a machine-learned potential, ±1.9 kJ/mol)

radical: anion; electron affinity (kJ/mol)
O=C1[CH]C(O)CN1S: O=C1[CH-]C(O)CN1S; 227.3
[O]C1CC(=O)N(S)C1: O=C1CC([O-])CN1S; 257.1
O=C1CC(O)CN1[S]: O=C1CC(O)CN1[S-]; 217.3